Calculated positions (Å), a relaxed molecule. Atoms in the order of the SMILES, hydrogens last

**OB(O)CSSC[SiH3]**

atom  x (Å)   y (Å)   z (Å)
O1    2.821   1.425   1.085
B2    2.143   1.405   -0.092
O3    2.768   0.965   -1.216
C4    0.660   1.960   -0.097
S5    -0.344  1.341   -1.476
S6    -0.418  -0.658  -1.096
C7    -1.769  -0.807  0.094
Si8   -2.034  -2.616  0.541
H9    3.718   1.099   0.984
H10   2.170   0.953   -1.969
H11   0.681   3.045   -0.240
H12   0.145   1.781   0.845
H13   -2.680  -0.401  -0.345
H14   -1.530  -0.244  0.997
H15   -2.360  -3.388  -0.672
H16   -3.156  -2.695  1.496
H17   -0.815  -3.166  1.161